## Reaction thermochemistry (computed, gas phase, 298.15 K, from a machine-learned potential, ±0.03 eV)

reaction	type	ΔH (eV)	ΔG (eV)
CN(C)C1NCCC2SCC21 + chlorine, ClCl ⇌ CN(C)C1NCCC2SC(Cl)C21 + hydrogen chloride, Cl	chlorination of a saturated carbon	-1.229	-1.199